**Computed bonds broken and formed (isolated molecules, 298.15 K, bond dissociation enthalpies in kcal/mol, machine-learned potential, ±0.5 kcal/mol)**

O=C(O)c1ccnc(C(F)(F)F)n1 + [H][H] → O=C(O)c1ccnc(C(F)F)n1 + F
Broken: C-F in O=C(O)c1ccnc(C(F)(F)F)n1 116.8, H-H in [H][H] 104.1
Formed: C-H in O=C(O)c1ccnc(C(F)F)n1 94.1, F-H in F 136.3
ΔH = 220.9 - 230.4 = -9.5 kcal/mol

CCCCc1cccc(N)c1 + OO → O + Nc1cccc(CCCCO)c1
Broken: H-C in CCCCc1cccc(N)c1 101.1, O-O in OO 50.1
Formed: H-O in O 118.6, C-O in Nc1cccc(CCCCO)c1 93.9
ΔH = 151.2 - 212.5 = -61.3 kcal/mol

CSCOC(=O)CC(C)=O + F → CSCOC(=O)CF + CC=O
Broken: C-C in CSCOC(=O)CC(C)=O 78.9, F-H in F 136.3
Formed: C-F in CSCOC(=O)CF 104.3, C-H in CC=O 89.1
ΔH = 215.2 - 193.4 = 21.8 kcal/mol

NCC#CCCN + OO → NO + NCC#CCCO
Broken: N-C in NCC#CCCN 87.2, O-O in OO 50.1
Formed: N-O in NO 63.6, C-O in NCC#CCCO 96.1
ΔH = 137.3 - 159.7 = -22.4 kcal/mol